Calculated reaction enthalpies from bond strengths (gas phase, 298.15 K, bond dissociation enthalpies in kJ/mol, ±2 kJ/mol)

Nc1cccc(Oc2cccs2)c1 + C → Cc1cccs1 + Nc1cccc(O)c1
Broken: C-O in Nc1cccc(Oc2cccs2)c1 338.8, C-H in C 438.0
Formed: C-C in Cc1cccs1 453.0, O-H in Nc1cccc(O)c1 364.5
ΔH = 776.8 - 817.5 = -40.7 kJ/mol